# Isomers (calculated, gas phase, 298.15 K)

## C8H13NO2 (±0.009 eV)

isomer: enthalpy above the lowest of these (eV)
C1N[C@H]2OC[C@H]3CC[C@H]3[C@H]2O1: 0.000
C1N[C@H]2OC[C@H]3CC[C@H]3[C@@H]2O1: 0.233
C1N[C@H]2OC[C@H]3CC[C@@H]3[C@H]2O1: 0.331
C1N[C@H]2OC[C@H]3CC[C@@H]3[C@@H]2O1: 1.157

## C11H16BN5O3S (±0.04 eV)

O=C(N[C@H]1SC[C@@H]1B(O)O)N[C@H]1CCCc2ncnnc21: 0.000
C[C@](N)(CC(=O)[C@H]1CN[C@H](B(O)O)C1)c1nnc(C#N)s1: 0.564

## C6H11NO (±0.008 eV)

C=C[C@H]1O[C@@H]1N(C)C: 0.000
C=C[C@H]1O[C@H]1N(C)C: 0.010

## C11H11ClF3NO (±0.03 eV)

NC(=O)[C@H](Cl)CCc1ccc(C(F)(F)F)cc1: 0.000
CC(=O)N[C@H](Cl)Cc1ccc(C(F)(F)F)cc1: 0.091
O=C(Cc1ccc(C(F)(F)F)cc1)NCCCl: 0.205
CN(CC(F)(F)F)C(=O)Cc1ccc(Cl)cc1: 0.562
O=CN(CCCl)Cc1ccc(C(F)(F)F)cc1: 0.651
N=C(CCCl)OCc1ccc(C(F)(F)F)cc1: 1.012
CO/C(Cc1ccc(C(F)(F)F)cc1)=N/CCl: 1.321

## C7H7F3N4O3 (±0.03 eV)

Cc1nc(OC(F)(F)F)nc(C(=O)OCN)n1: 0.000
NC(=O)c1ccc(NN(C(=O)O)C(F)(F)F)[nH]1: 0.117
OC[C@H](/C=N\O)c1cnc(OC(F)(F)F)nn1: 3.298

## C14H14N6O2 (±0.014 eV)

NC(=O)[C@H]1c2c(N)cccc2C[C@@H]1/C=N/c1nnncc1O: 0.000
NC(=O)[C@H]1c2c(N)cccc2C[C@H]1/C=N/c1nnncc1O: 0.010
NC(=O)[C@H]1c2c(N)cccc2C[C@@H]1/C=N\c1nnncc1O: 0.014
NC(=O)[C@H]1c2c(N)cccc2C[C@H]1/C=N\c1nnncc1O: 0.075

## C9H13N2O2PS (±0.03 eV)

CP(C)c1c(CS)cc(/C=N/O)nc1O: 0.000
CP(C)[C@H]1COC[C@@H]1C(=O)c1nncs1: 0.036

## C9H19N5 (±0.03 eV)

CC(C)(C)CC(C)(C)n1nnc(N)n1: 0.000
CNc1[nH]nnc1C(C)(C)CN(C)C: 0.885